Isomers of C4H6N2O4S (computed, gas phase, 298.15 K, from a machine-learned potential, ±0.5 kcal/mol)

{"isomer": "CS(=O)(=O)[C@H]1NC(=O)NC1=O", "enthalpy_above_the_lowest_of_these_kcal_per_mol": 0.0}
{"isomer": "N#CCS(=O)(=O)NCC(=O)O", "enthalpy_above_the_lowest_of_these_kcal_per_mol": 22.3}
{"isomer": "N#CCNS(=O)(=O)CC(=O)O", "enthalpy_above_the_lowest_of_these_kcal_per_mol": 22.4}
{"isomer": "NS(=O)(=O)COc1ccon1", "enthalpy_above_the_lowest_of_these_kcal_per_mol": 68.5}
{"isomer": "CS(=O)(=O)C[C@H](C#N)[N+](=O)[O-]", "enthalpy_above_the_lowest_of_these_kcal_per_mol": 102.2}
{"isomer": "C[S@](=O)[C@H]1C(=O)N[C@@H]1[N+](=O)[O-]", "enthalpy_above_the_lowest_of_these_kcal_per_mol": 105.9}
{"isomer": "CS(=O)(=O)/N=C/C=C/[N+](=O)[O-]", "enthalpy_above_the_lowest_of_these_kcal_per_mol": 112.0}
{"isomer": "C[S@](=O)CC(=O)/N=C/[N+](=O)[O-]", "enthalpy_above_the_lowest_of_these_kcal_per_mol": 114.1}
{"isomer": "C#CCS(=O)(=O)NC[N+](=O)[O-]", "enthalpy_above_the_lowest_of_these_kcal_per_mol": 128.2}
{"isomer": "CSCC(=O)O/N=C/[N+](=O)[O-]", "enthalpy_above_the_lowest_of_these_kcal_per_mol": 128.3}
{"isomer": "CS(=O)(=O)/C=C/C=N/[N+](=O)[O-]", "enthalpy_above_the_lowest_of_these_kcal_per_mol": 128.3}
{"isomer": "C#CCNS(=O)(=O)C[N+](=O)[O-]", "enthalpy_above_the_lowest_of_these_kcal_per_mol": 135.2}